# Conformers (computed, gas phase, atoms numbered as in the SMILES, hydrogens last, from a machine-learned potential, ±0.4 kJ/mol)

## C[C@@](/C=C/c1cccnn1)(c1ccnnc1)n1cnnn1

| conformer | shape | ΔE (kJ/mol) |
| --- | --- | --- |
| 1 | C1-C2-C3-C4 131°; C3-C4-C5-C6 174°; C1-C2-C11-C12 126°; C1-C2-N17-C18 139° | 0.00 |
| 2 | C1-C2-C3-C4 -117°; C3-C4-C5-C6 -174°; C1-C2-C11-C12 56°; C1-C2-N17-C18 -155° | 3.38 |
| 3 | C1-C2-C3-C4 -1°; C3-C4-C5-C6 -173°; C1-C2-C11-C12 118°; C1-C2-N17-C18 129° | 4.59 |
| 4 | C1-C2-C3-C4 127°; C3-C4-C5-C6 180°; C1-C2-C11-C12 -30°; C1-C2-N17-C18 127° | 4.92 |
| 5 | C1-C2-C3-C4 9°; C3-C4-C5-C6 11°; C1-C2-C11-C12 104°; C1-C2-N17-C18 -9° | 6.06 |

## C[C@@](/C=C\c1cccnn1)(c1ccnnc1)n1cnnn1

| conformer | shape | ΔE (kJ/mol) |
| --- | --- | --- |
| 1 | C1-C2-C3-C4 144°; C3-C4-C5-C6 -137°; C1-C2-C11-C12 107°; C1-C2-N17-C18 161° | 0.00 |
| 2 | C1-C2-C3-C4 -85°; C3-C4-C5-C6 -141°; C1-C2-C11-C12 114°; C1-C2-N17-C18 -11° | 4.40 |
| 3 | C1-C2-C3-C4 -144°; C3-C4-C5-C6 115°; C1-C2-C11-C12 -135°; C1-C2-N17-C18 -133° | 5.66 |
| 4 | C1-C2-C3-C4 88°; C3-C4-C5-C6 127°; C1-C2-C11-C12 -1°; C1-C2-N17-C18 -30° | 7.90 |
| 5 | C1-C2-C3-C4 -146°; C3-C4-C5-C6 128°; C1-C2-C11-C12 53°; C1-C2-N17-C18 -131° | 10.06 |

## C[C@@H](/C=C/c1ccnnc1)N(N)COc1cnncn1

| conformer | shape | ΔE (kJ/mol) |
| --- | --- | --- |
| 1 | C1-C2-C3-C4 -117°; C3-C4-C5-C6 -13°; C1-C2-N11-N12 173°; C2-N11-N12-H30 72°; C2-N11-C13-O14 59° | 0.00 |
| 2 | C1-C2-C3-C4 -116°; C3-C4-C5-C6 6°; C1-C2-N11-N12 63°; C2-N11-N12-H30 -150°; C2-N11-C13-O14 -63° | 1.46 |
| 3 | C1-C2-C3-C4 -136°; C3-C4-C5-C6 -12°; C1-C2-N11-N12 172°; C2-N11-N12-H30 -149°; C2-N11-C13-O14 -68° | 4.46 |
| 4 | C1-C2-C3-C4 -117°; C3-C4-C5-C6 -8°; C1-C2-N11-N12 58°; C2-N11-N12-H30 -133°; C2-N11-C13-O14 -50°; hydrogen bond N12-H···N20 2.13 Å | 5.74 |
| 5 | C1-C2-C3-C4 19°; C3-C4-C5-C6 -167°; C1-C2-N11-N12 -68°; C2-N11-N12-H30 -94°; C2-N11-C13-O14 72° | 6.54 |

## CC(/C=C/c1cnns1)=C\[C@@H]1S[C@@]1(OCS(N)(=O)=O)C(C)(C)Cl

| conformer | shape | ΔE (kJ/mol) |
| --- | --- | --- |
| 1 | C1-C2-C3-C4 -1°; C3-C4-C5-C6 -10°; C2-C10-C11-S12 -132°; S12-C13-O14-C15 47°; C13-O14-C15-S16 -144° | 0.00 |
| 2 | C1-C2-C3-C4 -1°; C3-C4-C5-C6 179°; C2-C10-C11-S12 -131°; S12-C13-O14-C15 40°; C13-O14-C15-S16 -146° | 1.19 |
| 3 | C1-C2-C3-C4 1°; C3-C4-C5-C6 -178°; C2-C10-C11-S12 -139°; S12-C13-O14-C15 -146°; C13-O14-C15-S16 149° | 1.84 |
| 4 | C1-C2-C3-C4 0°; C3-C4-C5-C6 -180°; C2-C10-C11-S12 -121°; S12-C13-O14-C15 36°; C13-O14-C15-S16 166° | 3.20 |
| 5 | C1-C2-C3-C4 1°; C3-C4-C5-C6 3°; C2-C10-C11-S12 -89°; S12-C13-O14-C15 40°; C13-O14-C15-S16 -121° | 15.51 |

## CC(/C=C\c1cnns1)=C/[C@@H]1S[C@@]1(OCS(N)(=O)=O)C(C)(C)Cl

| conformer | shape | ΔE (kJ/mol) |
| --- | --- | --- |
| 1 | C1-C2-C3-C4 -127°; C3-C4-C5-C6 33°; C2-C10-C11-S12 -126°; S12-C13-O14-C15 47°; C13-O14-C15-S16 -141° | 0.00 |
| 2 | C1-C2-C3-C4 100°; C3-C4-C5-C6 158°; C2-C10-C11-S12 -140°; S12-C13-O14-C15 -130°; C13-O14-C15-S16 -132° | 12.91 |
| 3 | C1-C2-C3-C4 115°; C3-C4-C5-C6 176°; C2-C10-C11-S12 -49°; S12-C13-O14-C15 26°; C13-O14-C15-S16 154° | 13.54 |
| 4 | C1-C2-C3-C4 -114°; C3-C4-C5-C6 -176°; C2-C10-C11-S12 -138°; S12-C13-O14-C15 -136°; C13-O14-C15-S16 -140° | 18.46 |

## C[C@@H](/C=C/c1csc(N)c1)c1ccccn1

| conformer | shape | ΔE (kJ/mol) |
| --- | --- | --- |
| 1 | C1-C2-C3-C4 -116°; C3-C4-C5-C6 -180°; S7-C8-N9-H24 170°; C1-C2-C11-C12 120° | 0.00 |
| 2 | C1-C2-C3-C4 3°; C3-C4-C5-C6 -178°; S7-C8-N9-H24 -43°; C1-C2-C11-C12 -92° | 1.12 |
| 3 | C1-C2-C3-C4 121°; C3-C4-C5-C6 179°; S7-C8-N9-H24 45°; C1-C2-C11-C12 141° | 4.65 |
| 4 | C1-C2-C3-C4 -124°; C3-C4-C5-C6 178°; S7-C8-N9-H24 44°; C1-C2-C11-C12 -66° | 5.39 |
| 5 | C1-C2-C3-C4 4°; C3-C4-C5-C6 178°; S7-C8-N9-H24 44°; C1-C2-C11-C12 133° | 5.79 |